Computed geometry (isolated molecules, Å, at the energy minimum)

**C/N=C(/Cc1ccccc1)CC(F)F, C11H13F2N**

Rotational constants (GHz): 0.977, 0.501, 0.423

27
C/N=C(/Cc1ccccc1)CC(F)F C11H13F2N
H -0.4960 -2.5125 1.4111
C 0.1760 1.8007 -0.5488
H -1.3150 -1.6428 3.0026
C 1.0825 0.7391 -0.5974
C -0.9616 -0.6678 3.3393
H 1.9875 0.8857 1.3498
H 0.5444 -2.1791 0.0291
C -0.3427 2.3415 -1.7180
H 1.2399 0.3675 -3.9699
H -1.1910 -0.6609 -0.9162
H 2.1651 -0.5865 -1.8884
H -1.8047 0.0210 3.3105
C 0.4504 -0.5607 1.4289
H -1.0439 3.1625 -1.6660
H -0.3716 2.2423 -3.8648
C 1.5761 0.1252 0.6893
H -0.1286 2.1903 0.4143
F -2.3662 -0.8445 0.6750
C -0.1828 -1.7394 0.7117
C 0.9390 0.7713 -3.0134
N 0.1213 -0.0944 2.5653
C -1.3924 -1.3702 -0.1166
H 2.3594 -0.6029 0.4665
H -0.6337 -0.7422 4.3740
C 0.0354 1.8248 -2.9550
C 1.4594 0.2332 -1.8389
F -1.9063 -2.5012 -0.6738

**CC(=O)COC(=O)c1cccc(CO)c1, C11H12O4**

Rotational constants (GHz): 1.500, 0.262, 0.244

27
CC(=O)COC(=O)c1cccc(CO)c1 C11H12O4
C -2.7417 -2.7921 -1.4693
H 4.6949 1.0555 2.8380
H -2.4936 -3.3450 -0.5598
C -0.6346 0.1739 -0.3648
O 0.7100 1.7633 0.7390
O -2.4573 -3.5586 -2.6299
C -2.1097 -0.6235 -2.5753
C -1.2885 -1.0592 -0.3623
H 1.0451 1.9412 2.7772
C -1.4559 0.6008 -2.5827
H -1.5080 -3.6937 -2.6669
C 0.1506 0.5391 0.8385
O 0.2755 -0.1578 1.8149
H -0.1964 1.9526 -1.4770
H -1.1979 -1.6918 0.5108
H 1.7979 3.1461 1.7115
O 3.1503 0.6116 0.8517
H 3.6970 2.4145 3.4283
H -3.8207 -2.6433 -1.4837
H 3.2431 0.7588 3.8143
C 1.5546 2.0905 1.8252
C 2.8441 1.2843 1.8043
H -1.5194 1.2414 -3.4507
C -2.0317 -1.4645 -1.4620
C -0.7150 1.0064 -1.4769
H -2.6775 -0.9449 -3.4381
C 3.6850 1.3943 3.0456